Reaction enthalpies from bond strengths (calculated, gas phase, 298.15 K, bond dissociation enthalpies in kJ/mol, from a machine-learned potential, ±2 kJ/mol)

CC(=O)OC=NC(=O)CF + C (methane) -> CCC(=O)N=COC(C)=O + F (hydrogen fluoride): ΔH -56 kJ/mol
  broken: C-F in CC(=O)OC=NC(=O)CF 433, C-H in C (methane) 438
  formed: C-C in CCC(=O)N=COC(C)=O 357, F-H in F (hydrogen fluoride) 570

COC(=O)c1cc2cccc(S(C)(=O)=O)c2[nH]1 + N (ammonia) -> COC(N)=O + CS(=O)(=O)c1cccc2cc[nH]c12: ΔH -4 kJ/mol
  broken: C-C in COC(=O)c1cc2cccc(S(C)(=O)=O)c2[nH]1 483, N-H in N (ammonia) 449
  formed: C-N in COC(N)=O 436, C-H in CS(=O)(=O)c1cccc2cc[nH]c12 500

COC(C)(OC)c1ccco1 + ClCl (chlorine) -> Clc1ccco1 (2-chlorofuran) + COC(C)(Cl)OC: ΔH -87 kJ/mol
  broken: C-C in COC(C)(OC)c1ccco1 452, Cl-Cl in ClCl (chlorine) 242
  formed: C-Cl in Clc1ccco1 (2-chlorofuran) 423, C-Cl in COC(C)(Cl)OC 358